A distorted molecule: computed positions (bohr), relaxed positions (bohr), forces (hartree/bohr, ±0.00018) and work on the way back, half of force times distance (hartree); atoms in the order of the SMILES, hydrogens last

C=C(C)[C@H]1C[C@H]1/C=C/C(F)F

atom x y z x0 y0 z0 Fx Fy Fz work
C1 -3.376 -0.492 3.652 -3.382 -0.538 3.663 -0.0012 -0.0251 0.0176 0.0007
C2 -2.004 1.299 2.571 -1.973 1.255 2.584 0.0252 -0.0157 0.0030 0.0008
C3 -3.070 3.297 0.986 -3.092 3.337 1.021 -0.0131 0.0354 0.0006 0.0009
C4 0.816 1.359 2.814 0.824 1.343 2.827 0.0168 0.0029 0.0040 0.0001
C5 2.444 -0.922 3.366 2.389 -0.947 3.321 -0.0482 -0.0153 -0.0293 0.0022
C6 2.535 0.208 0.754 2.486 0.272 0.734 -0.0057 0.0148 -0.0194 0.0008
C7 1.300 -1.085 -1.471 1.305 -1.043 -1.402 -0.0074 0.0063 0.0713 0.0026
C8 2.195 -1.015 -3.747 2.177 -1.008 -3.765 -0.0067 -0.0132 -0.0395 0.0004
C9 0.829 -2.453 -5.750 0.868 -2.383 -5.823 0.0712 0.0650 -0.0403 0.0051
F10 2.437 -4.019 -6.937 2.451 -4.090 -6.925 0.0061 -0.0202 0.0020 0.0008
F11 0.142 -0.817 -7.681 0.162 -0.758 -7.695 -0.0068 0.0026 0.0072 0.0000
H12 -2.562 -2.023 4.844 -2.547 -2.010 4.804 -0.0040 0.0167 -0.0114 0.0003
H13 -5.397 -0.568 3.440 -5.413 -0.553 3.437 -0.0044 0.0021 -0.0018 0.0001
H14 -2.571 5.188 1.829 -2.622 5.176 1.829 -0.0076 -0.0156 -0.0083 0.0003
H15 -2.327 3.342 -0.921 -2.312 3.303 -0.886 0.0063 -0.0040 -0.0033 0.0001
H16 -5.131 3.150 0.805 -5.140 3.181 0.903 0.0050 0.0017 0.0041 0.0002
H17 1.561 3.133 3.590 1.537 3.100 3.600 -0.0042 -0.0060 -0.0055 0.0001
H18 1.393 -2.722 3.463 1.431 -2.745 3.437 0.0101 0.0106 0.0014 0.0001
H19 4.060 -0.812 4.456 4.033 -0.764 4.513 0.0268 0.0050 0.0231 0.0004
H20 4.183 1.397 0.219 4.165 1.343 0.282 -0.0123 -0.0128 0.0069 0.0007
H21 -0.448 -2.114 -0.999 -0.406 -2.099 -0.986 0.0089 0.0032 -0.0053 0.0002
H22 3.852 0.004 -4.302 3.870 0.014 -4.291 0.0067 0.0025 -0.0020 0.0001
H23 -0.745 -3.324 -5.193 -0.811 -3.387 -5.186 -0.0614 -0.0408 0.0250 0.0034

Sum of the work: 0.0200 hartree. Energy above the relaxed shape: 0.0194 hartree